**Electron affinities of radicals (computed, isolated molecules, 298.15 K, ±1.8 kJ/mol)**

radical	anion	electron affinity (kJ/mol)
CO[CH]S(C)(=O)=O	CO[CH-]S(C)(=O)=O	173
[CH2]S(=O)(=O)COC	[CH2-]S(=O)(=O)COC	225